Enthalpies of homolysis (calculated, isolated molecules, 298.15 K, machine-learned potential, ±0.5 kcal/mol)

**COC(=O)CN=CSC**

| bond | radicals formed | enthalpy of homolysis (kcal/mol) |
| --- | --- | --- |
| C-O | methoxy radical (C[O]) + CSC=NC[C]=O | 99.6 |
| C-H | [CH2]OC(=O)CN=CSC + hydrogen atom ([H]) | 99.5 |
| C-H | COC(=O)CN=[C]SC + hydrogen atom ([H]) | 96.1 |
| C-H | [CH2]SC=NCC(=O)OC + hydrogen atom ([H]) | 95.6 |
| C-O | methyl radical ([CH3]) + CSC=NCC([O])=O | 87.7 |
| C-H | COC(=O)[CH]N=CSC + hydrogen atom ([H]) | 82.3 |
| C-C | CO[C]=O + [CH2]N=CSC | 78.6 |
| C-S | [CH]=NCC(=O)OC + C[S] | 78.2 |
| C-S | COC(=O)CN=C[S] + methyl radical ([CH3]) | 75.2 |
| C-N | [CH2]C(=O)OC + CSC=[N] | 70.1 |

**CC(=O)OC(N)C(=O)OCC(N)=O**

| bond | radicals formed | enthalpy of homolysis (kcal/mol) |
| --- | --- | --- |
| N-H | CC(=O)OC(N)C(=O)OCC([NH])=O + hydrogen atom ([H]) | 115.1 |
| N-H | CC(=O)OC([NH])C(=O)OCC(N)=O + hydrogen atom ([H]) | 103.3 |
| C-O | acetyl radical (C[C]=O) + NC(=O)COC(=O)C(N)[O] | 101.3 |
| C-N | CC(=O)OC(N)C(=O)OC[C]=O + amino radical ([NH2]) | 100.8 |
| C-O | CC(=O)OC(N)[C]=O + NC(=O)C[O] | 99.7 |
| C-H | [CH2]C(=O)OC(N)C(=O)OCC(N)=O + hydrogen atom ([H]) | 98.8 |
| C-H | CC(=O)OC(N)C(=O)O[CH]C(N)=O + hydrogen atom ([H]) | 96.6 |
| C-C | methyl radical ([CH3]) + NC(=O)COC(=O)C(N)O[C]=O | 95.8 |
| C-C | CC(=O)O[CH]N + NC(=O)CO[C]=O | 89.1 |
| C-H | CC(=O)O[C](N)C(=O)OCC(N)=O + hydrogen atom ([H]) | 87.5 |
| C-C | [CH2]OC(=O)C(N)OC(C)=O + N[C]=O | 87.3 |
| C-O | CC(=O)OC(N)C([O])=O + [CH2]C(N)=O | 86.8 |
| C-N | CC(=O)O[CH]C(=O)OCC(N)=O + amino radical ([NH2]) | 84.7 |
| C-O | CC([O])=O + N[CH]C(=O)OCC(N)=O | 72.1 |